Computed reaction enthalpies from bond strengths (gas phase, 298.15 K, bond dissociation enthalpies in kcal/mol, machine-learned potential, ±0.5 kcal/mol)

COCOC(=O)CS + chloromethane (CCl) → dimethyl ether (COC) + O=C(CS)OCCl
Broken: O-C in COCOC(=O)CS 88.6, C-Cl in chloromethane (CCl) 83.6
Formed: O-C in dimethyl ether (COC) 83.5, C-Cl in O=C(CS)OCCl 82.3
ΔH = 172.2 - 165.8 = 6.4 kcal/mol